# Vibrations of CP(C)CC(=S)OCc1ccccc1, C11H15OPS (computed, isolated molecules, harmonic)

Vibrational wavenumbers, cm⁻¹: 23, 31, 42, 74, 93, 131, 183, 188, 215, 224, 232, 264, 310, 312, 373, 386, 411, 482, 532, 596, 610, 628, 676, 710, 728, 731, 743, 766, 787, 835, 838, 863, 908, 922, 942, 970, 987, 992, 1008, 1011, 1019, 1050, 1105, 1124, 1175, 1200, 1209, 1239, 1244, 1266, 1317, 1323, 1335, 1340, 1367, 1411, 1450, 1458, 1466, 1474, 1478, 1490, 1497, 1534, 1634, 1655, 3030, 3031, 3066, 3084, 3118, 3119, 3128, 3129, 3136, 3146, 3172, 3184, 3193, 3201, 3209
Zero-point energy: 148.0 kcal/mol
Entropy at 298.15 K (vibrations below 60 cm^-1 counted as 60): 513.9 J/(mol K)
Rotational constants (GHz): 0.790, 0.385, 0.337